## Bond dissociation enthalpies (computed, isolated molecules, 298.15 K, some bonds left out, ±0.5 kcal/mol)

### CCC1CCCC(C#N)N1

| bond | radicals formed | bond dissociation enthalpy (kcal/mol) |
| --- | --- | --- |
| C-C | [CH3] + [CH2]C1CCCC(C#N)N1 | 90.1 |
| C-C | [CH2]C + N#CC1CCC[CH]N1 | 84.2 |
| C-C | CCC1CCC[CH]N1 + [C]#N | 113.2 |
| C-H | [CH2]CC1CCCC(C#N)N1 + [H] | 100.6 |
| C-H | C[CH]C1CCCC(C#N)N1 + [H] | 100.0 |
| C-H | CC[C]1CCCC(C#N)N1 + [H] | 92.8 |
| C-H | CCC1[CH]CCC(C#N)N1 + [H] | 100.7 |
| C-H | CCC1C[CH]CC(C#N)N1 + [H] | 99.6 |
| C-H | CCC1CC[CH]C(C#N)N1 + [H] | 101.5 |
| C-H | CCC1CCC[C](C#N)N1 + [H] | 83.1 |
| N-H | CCC1CCCC(C#N)[N]1 + [H] | 97.3 |

### CCC1CCCC(C(=O)O)N1

| bond | radicals formed | bond dissociation enthalpy (kcal/mol) |
| --- | --- | --- |
| C-C | [CH3] + [CH2]C1CCCC(C(=O)O)N1 | 89.7 |
| C-C | [CH2]C + O=C(O)C1CCC[CH]N1 | 82.4 |
| C-C | CCC1CCC[CH]N1 + O=[C]O | 84.7 |
| C-O | CCC1CCCC([C]=O)N1 + [OH] | 108.9 |
| C-H | [CH2]CC1CCCC(C(=O)O)N1 + [H] | 100.5 |
| C-H | C[CH]C1CCCC(C(=O)O)N1 + [H] | 98.8 |
| C-H | CC[C]1CCCC(C(=O)O)N1 + [H] | 91.1 |
| C-H | CCC1[CH]CCC(C(=O)O)N1 + [H] | 99.7 |
| C-H | CCC1C[CH]CC(C(=O)O)N1 + [H] | 99.0 |
| C-H | CCC1CC[CH]C(C(=O)O)N1 + [H] | 100.1 |
| O-H | CCC1CCCC(C([O])=O)N1 + [H] | 109.5 |
| N-H | CCC1CCCC(C(=O)O)[N]1 + [H] | 93.2 |

### CCC1CCCC(C(C)(C)C)N1

| bond | radicals formed | bond dissociation enthalpy (kcal/mol) |
| --- | --- | --- |
| C-C | [CH3] + [CH2]C1CCCC(C(C)(C)C)N1 | 89.9 |
| C-C | [CH2]C + CC(C)(C)C1CCC[CH]N1 | 82.5 |
| C-C | CCC1CCC[CH]N1 + C[C](C)C | 78.6 |
| C-C | CCC1CCCC([C](C)C)N1 + [CH3] | 88.1 |
| C-H | [CH2]CC1CCCC(C(C)(C)C)N1 + [H] | 100.6 |
| C-H | C[CH]C1CCCC(C(C)(C)C)N1 + [H] | 99.6 |
| C-H | CC[C]1CCCC(C(C)(C)C)N1 + [H] | 91.3 |
| C-H | CCC1[CH]CCC(C(C)(C)C)N1 + [H] | 100.6 |
| C-H | CCC1C[CH]CC(C(C)(C)C)N1 + [H] | 99.0 |
| C-H | CCC1CC[CH]C(C(C)(C)C)N1 + [H] | 99.8 |
| C-H | CCC1CCC[C](C(C)(C)C)N1 + [H] | 91.2 |
| C-H | [CH2]C(C)(C)C1CCCC(CC)N1 + [H] | 101.7 |
| N-H | CCC1CCCC(C(C)(C)C)[N]1 + [H] | 93.3 |

### CCC1CCCC(C(C)C)N1

| bond | radicals formed | bond dissociation enthalpy (kcal/mol) |
| --- | --- | --- |
| C-C | [CH3] + [CH2]C1CCCC(C(C)C)N1 | 89.9 |
| C-C | [CH2]C + CC(C)C1CCC[CH]N1 | 82.5 |
| C-C | CCC1CCC[CH]N1 + C[CH]C | 80.4 |
| C-C | C[CH]C1CCCC(CC)N1 + [CH3] | 87.5 |
| C-H | [CH2]CC1CCCC(C(C)C)N1 + [H] | 100.6 |
| C-H | C[CH]C1CCCC(C(C)C)N1 + [H] | 99.0 |
| C-H | CC[C]1CCCC(C(C)C)N1 + [H] | 91.2 |
| C-H | CCC1[CH]CCC(C(C)C)N1 + [H] | 100.5 |
| C-H | CCC1C[CH]CC(C(C)C)N1 + [H] | 98.8 |
| C-H | CCC1CC[CH]C(C(C)C)N1 + [H] | 100.3 |
| C-H | CCC1CCC[C](C(C)C)N1 + [H] | 91.0 |
| C-H | CCC1CCCC([C](C)C)N1 + [H] | 98.4 |
| C-H | [CH2]C(C)C1CCCC(CC)N1 + [H] | 101.0 |
| N-H | CCC1CCCC(C(C)C)[N]1 + [H] | 93.7 |